Conformers (calculated, isolated molecules, atoms numbered as in the SMILES, hydrogens last, machine-learned potential, ±0.4 kJ/mol)

C=CCC(=O)C(=O)P(C)C

{"conformer": "1", "shape": "C1-C2-C3-C4 101°; C2-C3-C4-O5 98°; C3-C4-C6-O7 -25°; C4-C6-P8-C9 -57°", "delta_e_kj_per_mol": 0.0}
{"conformer": "2", "shape": "C1-C2-C3-C4 -105°; C2-C3-C4-O5 116°; C3-C4-C6-O7 -17°; C4-C6-P8-C9 -58°", "delta_e_kj_per_mol": 0.6}
{"conformer": "3", "shape": "C1-C2-C3-C4 -129°; C2-C3-C4-O5 -8°; C3-C4-C6-O7 7°; C4-C6-P8-C9 164°", "delta_e_kj_per_mol": 1.3}

CS(=O)(=O)[C@H]1CCN[C@H]1C(=O)c1ccncn1

{"conformer": "1", "shape": "C1-S2-C5-C6 -60°; N8-C9-C10-O11 2°; C9-C10-C12-C13 -174°", "delta_e_kj_per_mol": 0.0}
{"conformer": "2", "shape": "C1-S2-C5-C6 75°; N8-C9-C10-O11 7°; C9-C10-C12-C13 -176°", "delta_e_kj_per_mol": 2.2}
{"conformer": "3", "shape": "C1-S2-C5-C6 171°; N8-C9-C10-O11 27°; C9-C10-C12-C13 -176°", "delta_e_kj_per_mol": 6.1}
{"conformer": "4", "shape": "C1-S2-C5-C6 56°; N8-C9-C10-O11 26°; C9-C10-C12-C13 -164°", "delta_e_kj_per_mol": 14.1}

CC(C)CSSCCCO

{"conformer": "1", "shape": "C1-C2-C4-S5 177°; C2-C4-S5-S6 -66°; C4-S5-S6-C7 94°; S5-S6-C7-C8 61°; S6-C7-C8-C9 63°", "delta_e_kj_per_mol": 0.0}
{"conformer": "2", "shape": "C1-C2-C4-S5 64°; C2-C4-S5-S6 61°; C4-S5-S6-C7 93°; S5-S6-C7-C8 -67°; S6-C7-C8-C9 -54°", "delta_e_kj_per_mol": 2.6}
{"conformer": "3", "shape": "C1-C2-C4-S5 -65°; C2-C4-S5-S6 -62°; C4-S5-S6-C7 -95°; S5-S6-C7-C8 63°; S6-C7-C8-C9 63°", "delta_e_kj_per_mol": 3.5}
{"conformer": "4", "shape": "C1-C2-C4-S5 176°; C2-C4-S5-S6 -65°; C4-S5-S6-C7 94°; S5-S6-C7-C8 65°; S6-C7-C8-C9 -178°", "delta_e_kj_per_mol": 6.0}
{"conformer": "5", "shape": "C1-C2-C4-S5 65°; C2-C4-S5-S6 -178°; C4-S5-S6-C7 -96°; S5-S6-C7-C8 64°; S6-C7-C8-C9 63°", "delta_e_kj_per_mol": 6.1}

O=C1OC[C@H](C2CC2)[C@H]1CCO

{"conformer": "1", "shape": "C4-C5-C6-C7 161°; C5-C9-C10-C11 164°; C9-C10-C11-O12 48°; C10-C11-O12-H26 -82°; hydrogen bond O12-H···O1 2.13 Å", "delta_e_kj_per_mol": 0.0}
{"conformer": "2", "shape": "C4-C5-C6-C7 152°; C5-C9-C10-C11 -167°; C9-C10-C11-O12 64°; C10-C11-O12-H26 -170°", "delta_e_kj_per_mol": 2.1}
{"conformer": "3", "shape": "C4-C5-C6-C7 -140°; C5-C9-C10-C11 -167°; C9-C10-C11-O12 -81°; C10-C11-O12-H26 49°; hydrogen bond O12-H···O1 1.87 Å", "delta_e_kj_per_mol": 3.8}
{"conformer": "4", "shape": "C4-C5-C6-C7 44°; C5-C9-C10-C11 -179°; C9-C10-C11-O12 -77°; C10-C11-O12-H26 70°; hydrogen bond O12-H···O1 1.98 Å", "delta_e_kj_per_mol": 5.5}
{"conformer": "5", "shape": "C4-C5-C6-C7 153°; C5-C9-C10-C11 57°; C9-C10-C11-O12 -77°; C10-C11-O12-H26 -78°", "delta_e_kj_per_mol": 5.8}

O=C1OC[C@H](C2CC2)[C@@H]1CCO

{"conformer": "1", "shape": "C4-C5-C6-C7 157°; C5-C9-C10-C11 -165°; C9-C10-C11-O12 -47°; C10-C11-O12-H26 82°; hydrogen bond O12-H···O1 2.14 Å", "delta_e_kj_per_mol": 0.0}
{"conformer": "2", "shape": "C4-C5-C6-C7 43°; C5-C9-C10-C11 171°; C9-C10-C11-O12 84°; C10-C11-O12-H26 -53°; hydrogen bond O12-H···O1 1.86 Å", "delta_e_kj_per_mol": 3.1}
{"conformer": "3", "shape": "C4-C5-C6-C7 150°; C5-C9-C10-C11 71°; C9-C10-C11-O12 58°; C10-C11-O12-H26 176°", "delta_e_kj_per_mol": 5.7}
{"conformer": "4", "shape": "C4-C5-C6-C7 44°; C5-C9-C10-C11 68°; C9-C10-C11-O12 57°; C10-C11-O12-H26 67°", "delta_e_kj_per_mol": 8.4}
{"conformer": "5", "shape": "C4-C5-C6-C7 158°; C5-C9-C10-C11 -179°; C9-C10-C11-O12 -175°; C10-C11-O12-H26 -172°", "delta_e_kj_per_mol": 10.2}

C(=C/[C@]12CCS[C@H]1CC2)/[C@H]1CCCOC1

{"conformer": "1", "shape": "C1-C2-C3-C4 -81°; C2-C1-C10-C11 127°; C1 on C10 equatorial", "delta_e_kj_per_mol": 0.0}
{"conformer": "2", "shape": "C1-C2-C3-C4 175°; C2-C1-C10-C11 120°; C1 on C10 equatorial", "delta_e_kj_per_mol": 5.6}
{"conformer": "3", "shape": "C1-C2-C3-C4 177°; C2-C1-C10-C11 115°; C1 on C10 axial", "delta_e_kj_per_mol": 7.9}
{"conformer": "4", "shape": "C1-C2-C3-C4 -44°; C2-C1-C10-C11 177°; C1 on C10 equatorial", "delta_e_kj_per_mol": 15.1}
{"conformer": "5", "shape": "C1-C2-C3-C4 -88°; C2-C1-C10-C11 -87°; C1 on C10 equatorial", "delta_e_kj_per_mol": 20.0}